# Computed isomers (isolated molecules, 298.15 K)

## C5H3F6NO3 (±0.011 eV)

isomer: ΔH relative to the lowest isomer listed (eV)
- O=C(COC(F)(F)F)/N=C\OC(F)(F)F: 0.048
- O=C(COC(F)(F)F)/N=C/OC(F)(F)F: 0.000

## C6H9N3O (±0.02 eV)

- C1CCc2n[nH]nc2OC1: 0.033
- Cc1nncc(CCO)n1: 0.000

## C9H6FN3S (±0.01 eV)

- Fc1nccc(/C=N\c2ccsc2)n1: 0.254
- Fc1nccc(/C=N/c2ccsc2)n1: 0.000

## C5H8O6 (±0.02 eV)

- COC(=O)COC(=O)COO: 4.133
- COCOC(=O)OCC(=O)O: 1.390
- O=C(O)COC(=O)OCCO: 1.095
- COC(=O)C(O)(O)CC(=O)O: 0.708
- O=C(O)C[C@@H](O)[C@@H](O)C(=O)O: 0.481
- O=C(O)CC(O)(O)CC(=O)O: 0.000

## C18H27NO2 (±0.013 eV)

- c1cc(OC[C@@]23CCC[C@H]4CCCC[C@@]42CCNC3)co1: 0.765
- c1cc(OC[C@@]23CCC[C@@H]4CCCC[C@]42CCNC3)co1: 0.200
- c1cc(OC[C@@]23CCC[C@H]4CCCC[C@]42CCNC3)co1: 0.173
- c1cc(OC[C@@]23CCC[C@@H]4CCCC[C@@]42CCNC3)co1: 0.000

## C3H8OSi (±0.007 eV)

- C/C(O)=C\[SiH3]: 0.040
- C/C(O)=C/[SiH3]: 0.000

## C18H21NS (±0.013 eV)

- C(=C\[C@@H]1CCCSC1)/c1cccc(Cc2cc[nH]c2)c1: 0.016
- C(=C/[C@@H]1CCCSC1)/c1cccc(Cc2cc[nH]c2)c1: 0.000

## C7H8ClN (±0.018 eV)

- CC#C/N=C/C=C/CCl: 2.684
- C#CC[C@@H](C#N)CCCl: 1.844
- C=C(C)c1ccc(Cl)[nH]1: 0.540
- NCc1ccc(Cl)cc1: 0.000